Computed reaction enthalpies from bond strengths (isolated molecules, 298.15 K, bond dissociation enthalpies in kJ/mol, machine-learned potential, ±2 kJ/mol):

CCCC(N)CC(C)=O + OO (hydrogen peroxide) → CC(=O)CO + CCCC(N)O
Broken: C-C in CCCC(N)CC(C)=O 330, O-O in OO (hydrogen peroxide) 210
Formed: C-O in CC(=O)CO 378, C-O in CCCC(N)O 395
ΔH = 540 - 773 = -233 kJ/mol